## Conformers of O=C(O[C@H]1CNOC1)[C@H]1C[C@H]2CCCN[C@H]2C1, calculated (gas phase, atoms numbered as in the SMILES, hydrogens last, ±0.1 kcal/mol)

conformer: shape, relative energy (kcal/mol)
1: O1-C2-O3-C4 3°; C2-O3-C4-C5 177°; O1-C2-C9-C10 -148°; C10 on C11 axial; C17 on C16 equatorial, 0.00
2: O1-C2-O3-C4 -4°; C2-O3-C4-C5 72°; O1-C2-C9-C10 26°; C10 on C11 axial; C17 on C16 equatorial, 2.16
3: O1-C2-O3-C4 0°; C2-O3-C4-C5 178°; O1-C2-C9-C10 -12°; C10 on C11 equatorial; C17 on C16 axial, 2.40
4: O1-C2-O3-C4 0°; C2-O3-C4-C5 177°; O1-C2-C9-C10 -47°; C10 on C11 axial; C17 on C16 equatorial; hydrogen bond N15-H···O1 2.26 Å, 2.45
5: O1-C2-O3-C4 3°; C2-O3-C4-C5 80°; O1-C2-C9-C10 -100°; C10 on C11 equatorial; C17 on C16 axial, 2.47